Reaction enthalpies from bond strengths (computed, gas phase, 298.15 K, bond dissociation enthalpies in kcal/mol, ±0.6 kcal/mol)

N#CCCC=C=COC(F)(F)F + OO → OCC=C=COC(F)(F)F + N#CCO
Broken: C-C in N#CCCC=C=COC(F)(F)F 70.4, O-O in OO 50.1
Formed: C-O in OCC=C=COC(F)(F)F 80.8, C-O in N#CCO 83.3
ΔH = 120.5 - 164.1 = -43.6 kcal/mol